Computed conformers (gas phase, atoms numbered as in the SMILES, hydrogens last, ±0.1 kcal/mol):

C[Si](C)(C)[C@@H]1[C@H]2CC[C@@H]2CC[C@@H]1NN:

conformer: shape | relative energy (kcal/mol)
- 1: C1-Si2-C5-C6 -80°; C11-C12-N13-N14 63°; C12-N13-N14-H37 -34°; Si2 on C5 equatorial; C7 on C6 equatorial; C8 on C9 equatorial; N13 on C12 axial | 0.00
- 2: C1-Si2-C5-C6 40°; C11-C12-N13-N14 70°; C12-N13-N14-H37 -158°; Si2 on C5 equatorial; C7 on C6 equatorial; C8 on C9 equatorial; N13 on C12 axial | 1.14
- 3: C1-Si2-C5-C6 49°; C11-C12-N13-N14 -55°; C12-N13-N14-H37 -155°; Si2 on C5 equatorial; C7 on C6 equatorial; C8 on C9 equatorial; N13 on C12 axial | 2.82
- 4: C1-Si2-C5-C6 -166°; C11-C12-N13-N14 158°; C12-N13-N14-H37 -32° | 2.95

CC(C)(C)Oc1cc[nH]n1:

- 1: C1-C2-O5-C6 180°; C2-O5-C6-C7 -180° | 0.00
- 2: C1-C2-O5-C6 63°; C2-O5-C6-C7 0° | 3.51